# Bonds broken and formed, computed (gas phase, 298.15 K, bond dissociation enthalpies in kJ/mol, from a machine-learned potential, ±2 kJ/mol)

COc1ccc(C(Br)CO)cc1 + O -> COO + OCC(Br)c1ccccc1
Broken: O-C in COc1ccc(C(Br)CO)cc1 429, O-H in O 496
Formed: O-O in COO 184, C-H in OCC(Br)c1ccccc1 473
ΔH = 925 - 657 = 268 kJ/mol